Boat cut from potassium bromide, K15Br15, calculated

Root-mean-square spreads of the atoms along three axes (Å): as cut 4.7 × 4.0 × 1.9, relaxed 4.3 × 2.6 × 1.8

Energy released: 9.2 eV, ±2%

As cut (Å):
K (-6.39, -0.03, -0.01); Br (-6.41, -0.01, 3.20); K (-6.36, 3.18, 3.19); Br (-3.17, -3.20, 3.20); Br (-3.20, -0.03, 0.03); K (-3.22, -0.01, 3.22); Br (-3.17, 3.22, 3.20); K (-0.01, -3.19, 3.16); K (0.02, 0.03, 0.01); Br (-0.01, -0.04, 3.21); K (0.02, 0.02, 6.41); Br (-0.02, -0.01, 9.58); K (0.01, -0.01, 12.82); Br (-0.03, 0.02, 15.99); K (0.01, 3.21, 3.20); Br (3.22, -3.15, 3.24); Br (3.17, 0.00, 0.01); K (3.21, -0.01, 3.17); K (3.19, -0.02, 9.63); Br (3.22, 0.01, 12.80); Br (3.19, 3.19, 3.20); K (6.41, -3.20, 3.20); K (6.41, 0.01, 0.01); Br (6.41, -0.04, 3.20); K (6.39, 0.03, 6.40); Br (6.40, 0.02, 9.62); K (6.41, 3.21, 3.22); Br (9.61, -3.20, 3.19); K (9.59, -0.01, 3.22); Br (9.59, 3.17, 3.21)

Relaxed (Å):
K (-3.50, -1.68, 2.37); Br (-4.33, 0.65, 4.25); K (-4.65, 2.40, 6.78); Br (-1.42, -3.07, 4.21); Br (-1.49, 0.10, 0.87); K (-1.53, 1.93, 3.45); Br (-1.52, 2.73, 6.68); K (1.24, -2.74, 6.08); K (0.79, -1.68, 2.11); Br (0.71, 0.16, 4.74); K (-2.28, -0.79, 6.43); Br (-0.11, -1.52, 8.69); K (-1.39, 1.31, 9.65); Br (-4.20, 0.26, 8.86); K (1.71, 2.08, 7.07); Br (3.19, -3.27, 3.62); Br (3.65, 0.05, 1.07); K (3.76, -0.20, 4.31); K (2.47, -0.72, 10.15); Br (1.58, 2.20, 10.24); Br (4.29, 2.90, 5.22); K (5.62, -2.42, 1.88); K (5.54, 0.36, -1.43); Br (7.02, 0.04, 3.68); K (6.38, 1.10, 6.63); Br (4.01, -0.73, 7.45); K (5.30, 2.57, 2.27); Br (7.51, -1.87, -0.54); K (8.87, 0.35, 1.11); Br (7.24, 2.64, -0.17)